Calculated forces (±0.009 eV/Å), one bond to hydrogen stretched or pressed. Atoms in the order of the SMILES, hydrogens last

| molecule | bond | relaxed length (Å) | length (Å) | force on H, away from its neighbour (eV/Å) | energy above the relaxed shape (eV) |
| --- | --- | --- | --- | --- | --- |
| OC(O)CBr | O1–H6 | 0.966 | 0.888 | 5.042 | 0.178 |